Computed conformers (gas phase, atoms numbered as in the SMILES, hydrogens last, ±0.4 kJ/mol)

**O=C(Nc1ccnnc1)N[C@@H]1CC[C@@H]2CSCC[C@@H]2C1**

conformer,shape,energy above the lowest (kJ/mol)
1,O1-C2-N3-C4 -2°; C2-N3-C4-C5 -6°; O1-C2-N10-C11 8°; C2-N10-C11-C12 -162°; N10 on C11 equatorial; C15 on C14 axial; C18 on C19 equatorial; C13 on C14 equatorial; C20 on C19 axial,0.0
2,O1-C2-N3-C4 1°; C2-N3-C4-C5 2°; O1-C2-N10-C11 -5°; C2-N10-C11-C12 -162°; N10 on C11 axial; C15 on C14 equatorial; C18 on C19 axial; C13 on C14 axial; C20 on C19 equatorial,5.1
3,O1-C2-N3-C4 -1°; C2-N3-C4-C5 0°; O1-C2-N10-C11 163°; C2-N10-C11-C12 -66°; N10 on C11 equatorial; C15 on C14 axial; C18 on C19 equatorial; C13 on C14 equatorial; C20 on C19 axial,6.1
4,O1-C2-N3-C4 -164°; C2-N3-C4-C5 17°; O1-C2-N10-C11 -6°; C2-N10-C11-C12 -158°; N10 on C11 equatorial; C15 on C14 axial; C18 on C19 equatorial; C13 on C14 equatorial; C20 on C19 axial,8.8
5,O1-C2-N3-C4 -172°; C2-N3-C4-C5 -153°; O1-C2-N10-C11 -4°; C2-N10-C11-C12 -157°; N10 on C11 equatorial; C15 on C14 axial; C18 on C19 equatorial; C13 on C14 equatorial; C20 on C19 axial,10.4

**O=C(Nc1ccnnc1)N[C@@H]1CC[C@@H]2CSCC[C@H]2C1**

conformer,shape,energy above the lowest (kJ/mol)
1,O1-C2-N3-C4 -1°; C2-N3-C4-C5 -6°; O1-C2-N10-C11 6°; C2-N10-C11-C12 -163°,0.0
2,O1-C2-N3-C4 1°; C2-N3-C4-C5 0°; O1-C2-N10-C11 173°; C2-N10-C11-C12 -73°,6.0
3,O1-C2-N3-C4 -164°; C2-N3-C4-C5 20°; O1-C2-N10-C11 -5°; C2-N10-C11-C12 -160°,6.3
4,O1-C2-N3-C4 -1°; C2-N3-C4-C5 173°; O1-C2-N10-C11 7°; C2-N10-C11-C12 -163°,6.3
5,O1-C2-N3-C4 -1°; C2-N3-C4-C5 -168°; O1-C2-N10-C11 -8°; C2-N10-C11-C12 -164°,9.8

**O=C(Nc1ccnnc1)N[C@@H]1CC[C@H]2CSCC[C@@H]2C1**

conformer,shape,energy above the lowest (kJ/mol)
1,O1-C2-N3-C4 -1°; C2-N3-C4-C5 -9°; O1-C2-N10-C11 8°; C2-N10-C11-C12 -163°; N10 on C11 equatorial; C15 on C14 equatorial; C18 on C19 equatorial; C13 on C14 equatorial; C20 on C19 equatorial,0.0
2,O1-C2-N3-C4 -1°; C2-N3-C4-C5 174°; O1-C2-N10-C11 10°; C2-N10-C11-C12 -162°; N10 on C11 equatorial; C15 on C14 equatorial; C18 on C19 equatorial; C13 on C14 equatorial; C20 on C19 equatorial,6.1
3,O1-C2-N3-C4 170°; C2-N3-C4-C5 154°; O1-C2-N10-C11 7°; C2-N10-C11-C12 -162°; N10 on C11 equatorial; C15 on C14 equatorial; C18 on C19 equatorial; C13 on C14 equatorial; C20 on C19 equatorial,9.3
4,O1-C2-N3-C4 -138°; C2-N3-C4-C5 -1°; O1-C2-N10-C11 -138°; C2-N10-C11-C12 -169°; N10 on C11 equatorial; C15 on C14 equatorial; C18 on C19 equatorial; C13 on C14 equatorial; C20 on C19 equatorial,17.4

**FC(F)n1nnc(CCCc2cncnc2Cl)n1**

conformer,shape,energy above the lowest (kJ/mol)
1,F1-C2-N4-N5 119°; N6-C7-C8-C9 82°; C7-C8-C9-C10 -66°; C8-C9-C10-C11 -65°; C9-C10-C11-C12 100°,0.0
2,F1-C2-N4-N5 120°; N6-C7-C8-C9 80°; C7-C8-C9-C10 66°; C8-C9-C10-C11 65°; C9-C10-C11-C12 -101°,0.3
3,F1-C2-N4-N5 128°; N6-C7-C8-C9 -118°; C7-C8-C9-C10 59°; C8-C9-C10-C11 -83°; C9-C10-C11-C12 109°,1.2
4,F1-C2-N4-N5 -27°; N6-C7-C8-C9 53°; C7-C8-C9-C10 68°; C8-C9-C10-C11 -70°; C9-C10-C11-C12 104°,3.5
5,F1-C2-N4-N5 121°; N6-C7-C8-C9 62°; C7-C8-C9-C10 62°; C8-C9-C10-C11 179°; C9-C10-C11-C12 99°,3.6

**C[S@@](=O)C[C@@H](CCl)CC=O**

conformer,shape,energy above the lowest (kJ/mol)
1,C1-S2-C4-C5 -180°; S2-C4-C5-C6 -58°; C4-C5-C6-Cl7 -58°; C4-C5-C8-C9 65°; C5-C8-C9-O10 8°,0.0
2,C1-S2-C4-C5 -174°; S2-C4-C5-C6 78°; C4-C5-C6-Cl7 66°; C4-C5-C8-C9 70°; C5-C8-C9-O10 0°,1.1
3,C1-S2-C4-C5 -75°; S2-C4-C5-C6 151°; C4-C5-C6-Cl7 -68°; C4-C5-C8-C9 -65°; C5-C8-C9-O10 -1°,2.2
4,C1-S2-C4-C5 -62°; S2-C4-C5-C6 176°; C4-C5-C6-Cl7 65°; C4-C5-C8-C9 93°; C5-C8-C9-O10 30°,2.8
5,C1-S2-C4-C5 -58°; S2-C4-C5-C6 177°; C4-C5-C6-Cl7 -67°; C4-C5-C8-C9 -56°; C5-C8-C9-O10 -12°,4.9

**C[S@@](=O)C[C@H](CCl)CC=O**

conformer,shape,energy above the lowest (kJ/mol)
1,C1-S2-C4-C5 -77°; S2-C4-C5-C6 -81°; C4-C5-C6-Cl7 -66°; C4-C5-C8-C9 -70°; C5-C8-C9-O10 -2°,0.0
2,C1-S2-C4-C5 -179°; S2-C4-C5-C6 -158°; C4-C5-C6-Cl7 -61°; C4-C5-C8-C9 -166°; C5-C8-C9-O10 3°,0.7
3,C1-S2-C4-C5 180°; S2-C4-C5-C6 -175°; C4-C5-C6-Cl7 66°; C4-C5-C8-C9 54°; C5-C8-C9-O10 15°,1.9
4,C1-S2-C4-C5 179°; S2-C4-C5-C6 -173°; C4-C5-C6-Cl7 172°; C4-C5-C8-C9 56°; C5-C8-C9-O10 9°,3.6
5,C1-S2-C4-C5 -168°; S2-C4-C5-C6 -63°; C4-C5-C6-Cl7 -62°; C4-C5-C8-C9 -68°; C5-C8-C9-O10 111°,6.7